Calculated bonds broken and formed (isolated molecules, 298.15 K, bond dissociation enthalpies in kJ/mol, from a machine-learned potential, ±1.9 kJ/mol)

NCCC=NCN + hydrogen chloride (Cl) → NCCCl + C=NCN; broken C-C in NCCC=NCN 383, Cl-H in hydrogen chloride (Cl) 431; formed C-Cl in NCCCl 360, C-H in C=NCN 405; ΔH 814 - 765 = 49 kJ/mol